Relaxed molecules: calculated positions (bohr); atoms in the order of the SMILES, hydrogens last

C=C(C)C[C@H](CN)N(C)C

28
C=C(C)C[C@H](CN)N(C)C
C -1.134 1.315 -5.706
C 0.537 1.102 -3.827
C 3.224 0.332 -4.311
C -0.182 1.648 -1.131
C 0.049 -0.653 0.631
C -1.878 -2.690 -0.063
N -1.724 -4.983 1.449
N -0.141 -0.050 3.329
C 2.145 1.089 4.317
C -2.326 1.474 3.996
H -3.066 1.875 -5.349
H -0.604 0.936 -7.643
H 4.532 1.729 -3.541
H 3.585 0.140 -6.324
H 3.665 -1.468 -3.407
H 1.036 3.159 -0.415
H -2.121 2.353 -1.083
H 1.929 -1.480 0.395
H -1.650 -3.177 -2.052
H -3.782 -1.908 0.117
H -1.435 -4.471 3.271
H -0.188 -5.999 0.933
H 2.519 2.986 3.553
H 3.762 -0.112 3.895
H 1.985 1.263 6.363
H -4.048 0.629 3.255
H -2.202 3.428 3.305
H -2.487 1.539 6.049

C#CCC[C@H]([SiH3])CN

21
C#CCC[C@H]([SiH3])CN
C 3.700 2.631 6.343
C 2.245 2.577 4.589
C 0.497 2.428 2.460
C 0.205 -0.282 1.478
C -1.704 -0.526 -0.688
Si -2.238 -3.966 -1.462
C -0.928 0.900 -3.076
N 1.228 -0.360 -4.261
H 4.970 2.694 7.893
H -1.347 3.149 3.042
H 1.170 3.671 0.960
H -0.373 -1.477 3.058
H 2.052 -0.990 0.890
H -3.512 0.243 -0.038
H 0.135 -5.424 -1.413
H -3.478 -4.223 -3.949
H -3.934 -5.045 0.486
H -2.489 0.838 -4.420
H -0.584 2.900 -2.658
H 1.564 0.359 -5.998
H 2.822 -0.089 -3.239

FC(F)(F)CO/C=C\c1ccc(Cl)cc1

23
FC(F)(F)CO/C=C\c1ccc(Cl)cc1
F -6.124 0.239 -3.714
C -6.398 2.137 -2.075
F -8.818 2.864 -2.128
F -4.992 4.057 -2.883
C -5.697 1.346 0.587
O -3.148 0.646 0.747
C -2.634 -1.829 0.218
C -0.291 -2.761 0.058
C 2.139 -1.480 0.322
C 4.335 -2.948 0.174
C 6.719 -1.887 0.402
C 6.927 0.701 0.780
Cl 9.890 2.057 1.065
C 4.788 2.213 0.930
C 2.410 1.127 0.704
H -5.984 2.965 1.819
H -6.959 -0.182 1.158
H -4.270 -3.030 -0.044
H -0.210 -4.770 -0.314
H 4.167 -4.964 -0.124
H 8.399 -3.040 0.286
H 4.989 4.222 1.217
H 0.760 2.315 0.818

O=C(O)CC(=O)C(=O)CCF

18
O=C(O)CC(=O)C(=O)CCF
O -3.020 0.252 3.226
C -1.276 1.278 4.268
O -0.968 1.306 6.781
C 0.787 2.697 2.922
C 0.466 2.354 0.110
O 0.036 4.067 -1.334
C 0.773 -0.357 -0.859
O 1.949 -1.849 0.409
C -0.435 -0.964 -3.356
C 0.513 -3.406 -4.466
F 2.970 -3.063 -5.316
H -2.367 0.377 7.493
H 2.607 1.960 3.539
H 0.673 4.696 3.392
H -0.149 0.607 -4.655
H -2.472 -1.076 -3.014
H -0.631 -3.974 -6.078
H 0.545 -4.907 -3.062

COCC=C=CCN

19
COCC=C=CCN
C -3.473 -2.121 2.347
O -4.424 -2.647 -0.086
C -3.448 -0.992 -1.940
C -0.686 -1.437 -2.455
C 1.038 0.325 -2.249
C 2.730 2.112 -2.004
C 4.172 2.624 0.411
N 3.555 1.048 2.569
H -4.417 -3.394 3.652
H -3.879 -0.166 2.892
H -1.434 -2.430 2.452
H -3.740 0.980 -1.380
H -4.548 -1.364 -3.638
H -0.152 -3.326 -3.044
H 3.160 3.300 -3.619
H 3.880 4.594 0.947
H 6.189 2.436 0.022
H 3.783 -0.796 2.111
H 1.705 1.254 3.014

CN(C)COC(=O)OCC(N)=O

24
CN(C)COC(=O)OCC(N)=O
C -2.712 -3.303 4.400
N -3.721 -0.834 3.747
C -2.765 1.152 5.386
C -3.575 -0.261 1.163
O -0.904 -0.049 0.372
C -0.605 0.436 -2.061
O -2.253 0.696 -3.605
O 1.878 0.594 -2.545
C 2.476 1.110 -5.132
C 5.314 1.220 -5.469
N 6.718 0.797 -3.381
O 6.184 1.667 -7.544
H -3.533 -4.727 3.161
H -3.232 -3.751 6.337
H -0.651 -3.387 4.233
H -3.610 2.947 4.849
H -3.301 0.734 7.327
H -0.705 1.334 5.296
H -4.466 1.544 0.754
H -4.422 -1.747 0.027
H 1.667 2.906 -5.711
H 1.723 -0.366 -6.348
H 8.605 0.849 -3.540
H 5.893 0.438 -1.715

CS(=O)(=O)[C@H]1C=C(CC(=O)O)C1

22
CS(=O)(=O)[C@H]1C=C(CC(=O)O)C1
C 2.386 -3.296 1.812
S 4.682 -0.935 1.257
O 6.560 -1.973 -0.403
O 5.419 0.113 3.647
C 3.060 1.461 -0.450
C 1.358 0.565 -2.555
C -0.743 1.442 -1.443
C -3.470 1.384 -2.091
C -4.967 -0.127 -0.191
O -4.098 -1.309 1.545
O -7.459 -0.010 -0.678
C 0.630 2.524 0.826
H 0.714 -2.491 2.690
H 1.915 -4.215 0.040
H 3.302 -4.620 3.091
H 4.533 2.825 -0.912
H 1.753 -0.428 -4.295
H -3.780 0.549 -3.950
H -4.277 3.281 -2.154
H -8.287 -1.026 0.591
H 0.620 4.577 0.973
H 0.159 1.709 2.653

CC(=O)OC/C=C/c1ccc(N)cc1

27
CC(=O)OC/C=C/c1ccc(N)cc1
C 7.348 -3.074 -5.460
C 6.671 -1.197 -3.448
O 7.485 -1.194 -1.320
O 5.004 0.508 -4.319
C 4.202 2.389 -2.503
C 2.316 1.351 -0.688
C -0.100 2.102 -0.687
C -2.111 1.233 0.999
C -4.580 2.074 0.604
C -6.566 1.279 2.119
C -6.133 -0.397 4.104
N -8.092 -1.124 5.712
C -3.664 -1.239 4.534
C -1.697 -0.438 3.009
H 8.063 -2.092 -7.119
H 5.661 -4.104 -6.026
H 8.757 -4.371 -4.737
H 3.379 3.883 -3.645
H 5.875 3.089 -1.530
H 3.005 -0.051 0.631
H -0.673 3.498 -2.079
H -4.956 3.371 -0.933
H -8.462 1.963 1.768
H -9.824 -1.037 4.934
H -7.810 -2.782 6.597
H -3.292 -2.518 6.087
H 0.190 -1.119 3.397